Molecules in contact (calculated, isolated molecules, best geometry found, against the relaxed molecules far apart, from a machine-learned potential, ±0.4 kJ/mol)

| pair | energy gained on contact (kJ/mol) | closest contact |
| --- | --- | --- |
| CP(C)C#[N+][O-] with CCO | 24.7 | O···H 2.21 Å |
| C#COC(C)=O with C=O | 23.4 | O···H 2.49 Å |
| C#CCO[SiH3] with C#C | 9.6 | H···H 2.74 Å |